# Conformers of C=C/C=C/OCC(=C)C#N, calculated (gas phase, atoms numbered as in the SMILES, hydrogens last, machine-learned potential, ±0.4 kJ/mol)

| conformer | shape | ΔE (kJ/mol) |
| --- | --- | --- |
| 1 | C1-C2-C3-C4 -180°; C3-C4-O5-C6 0°; C4-O5-C6-C7 180°; O5-C6-C7-C8 0° | 0.00 |
| 2 | C1-C2-C3-C4 179°; C3-C4-O5-C6 -6°; C4-O5-C6-C7 81°; O5-C6-C7-C8 6° | 1.67 |
| 3 | C1-C2-C3-C4 180°; C3-C4-O5-C6 1°; C4-O5-C6-C7 177°; O5-C6-C7-C8 120° | 4.26 |
| 4 | C1-C2-C3-C4 180°; C3-C4-O5-C6 170°; C4-O5-C6-C7 -78°; O5-C6-C7-C8 -4° | 4.90 |
| 5 | C1-C2-C3-C4 180°; C3-C4-O5-C6 2°; C4-O5-C6-C7 74°; O5-C6-C7-C8 -135° | 6.69 |